Conformers (calculated, gas phase, atoms numbered as in the SMILES, hydrogens last, ±0.4 kJ/mol)

COC(=O)c1cccc(Oc2c[nH]c(F)n2)n1

conformer: shape | relative energy (kJ/mol)
1: C1-O2-C3-O4 0°; O2-C3-C5-C6 -179°; C8-C9-O10-C11 -178°; C9-O10-C11-C12 -2° | 0.00
2: C1-O2-C3-O4 0°; O2-C3-C5-C6 -2°; C8-C9-O10-C11 -180°; C9-O10-C11-C12 1° | 0.52

N#COc1nnno1

conformer: shape; relative energy (kJ/mol)
1: C2-O3-C4-N5 1°; 0.00
2: C2-O3-C4-N5 180°; 4.39

C#CCNC(=S)NS

conformer: shape | relative energy (kJ/mol)
1: C2-C3-N4-C5 177°; C3-N4-C5-S6 -2°; N4-C5-N7-S8 1°; C5-N7-S8-H14 86° | 0.00
2: C2-C3-N4-C5 91°; C3-N4-C5-S6 9°; N4-C5-N7-S8 1°; C5-N7-S8-H14 -86° | 4.21
3: C2-C3-N4-C5 -179°; C3-N4-C5-S6 -4°; N4-C5-N7-S8 -178°; C5-N7-S8-H14 -65° | 21.72
4: C2-C3-N4-C5 -123°; C3-N4-C5-S6 -151°; N4-C5-N7-S8 48°; C5-N7-S8-H14 -117° | 33.79

C=C(Nc1cnncn1)[C@@]1(C)CCC[C@H]1SC

1: C1-C2-N3-C4 40°; C2-N3-C4-C5 19°; C1-C2-C10-C11 -103°; C14-C15-S16-C17 -72° | 0.00
2: C1-C2-N3-C4 -50°; C2-N3-C4-C5 -12°; C1-C2-C10-C11 -3°; C14-C15-S16-C17 -169° | 1.59
3: C1-C2-N3-C4 -31°; C2-N3-C4-C5 -17°; C1-C2-C10-C11 17°; C14-C15-S16-C17 -160° | 6.48

N#CCCC(=S)c1ccccc1

1: C2-C3-C4-C5 177°; C3-C4-C5-S6 104°; C4-C5-C7-C8 -13° | 0.00
2: C2-C3-C4-C5 -68°; C3-C4-C5-S6 -63°; C4-C5-C7-C8 152° | 0.21
3: C2-C3-C4-C5 176°; C3-C4-C5-S6 90°; C4-C5-C7-C8 -174° | 0.23
4: C2-C3-C4-C5 -59°; C3-C4-C5-S6 118°; C4-C5-C7-C8 -29° | 3.05
5: C2-C3-C4-C5 63°; C3-C4-C5-S6 63°; C4-C5-C7-C8 -31° | 3.79

N[C@@H](Cl)CCC(=O)O

1: H9-N1-C2-Cl3 -67°; N1-C2-C4-C5 55°; C2-C4-C5-C6 -80°; C4-C5-C6-O7 -25°; C5-C6-O8-H16 178° | 0.00
2: H9-N1-C2-Cl3 -58°; N1-C2-C4-C5 60°; C2-C4-C5-C6 67°; C4-C5-C6-O7 2°; C5-C6-O8-H16 -180° | 1.40
3: H9-N1-C2-Cl3 -65°; N1-C2-C4-C5 175°; C2-C4-C5-C6 -177°; C4-C5-C6-O7 -7°; C5-C6-O8-H16 179° | 3.36
4: H9-N1-C2-Cl3 59°; N1-C2-C4-C5 64°; C2-C4-C5-C6 -178°; C4-C5-C6-O7 4°; C5-C6-O8-H16 -179° | 4.66
5: H9-N1-C2-Cl3 60°; N1-C2-C4-C5 61°; C2-C4-C5-C6 -72°; C4-C5-C6-O7 142°; C5-C6-O8-H16 -177° | 6.34